## Computed reaction energies (gas phase, 298.15 K, ±0.03 eV)

reaction	type	ΔH (eV)	Gibbs energy of reaction (eV)	log10 K
NC(=O)C1CCC(CCCO)CC1 → C=CCC1CCC(C(N)=O)CC1 + water (O)	reverse of the addition of water to the C=C bond	0.322	-0.168	2.8
CC(O)CC1CCC(C(N)=O)CC1 → C=CCC1CCC(C(N)=O)CC1 + water (O)	reverse of the addition of water to the C=C bond	0.510	0.014	-0.2
NC(=O)C1CCC(CC2CC=CCC2)CC1 → C=CCC1CCC(C(N)=O)CC1 + 1,3-butadiene (C=CC=C)	reverse of the Diels-Alder reaction with 1,3-butadiene	1.683	1.013	-17.1
NC(=O)C1CCC(CCCCl)CC1 → C=CCC1CCC(C(N)=O)CC1 + hydrogen chloride (Cl)	reverse of the addition of hydrogen chloride to the C=C bond	0.568	0.073	-1.2
C=CCC1CCC(Cl)(C(N)=O)CC1 + hydrogen chloride (Cl) → C=CCC1CCC(C(N)=O)CC1 + chlorine (ClCl)	reverse of the chlorination of a saturated carbon	1.411	1.330	-22.5
NC(=O)C1CCC(CCCBr)CC1 → C=CCC1CCC(C(N)=O)CC1 + hydrogen bromide (Br)	reverse of the addition of hydrogen bromide to the C=C bond	0.715	0.223	-3.8
ethylene (C=C) + CCC1CCC(C(N)=O)CC1 → C=CCC1CCC(C(N)=O)CC1 + methane (C)	reverse of the exchange of groups with methane	-0.249	-0.215	3.6
CC(Cl)CC1CCC(C(N)=O)CC1 → C=CCC1CCC(C(N)=O)CC1 + hydrogen chloride (Cl)	reverse of the addition of hydrogen chloride to the C=C bond	0.764	0.269	-4.6
CN(CCl)c1c[nH]cn1 + hydrogen chloride (Cl) → CN(C)c1c[nH]cn1 + chlorine (ClCl)	reverse of the chlorination of a saturated carbon	1.483	1.462	-24.7
CN(C)c1c[nH]c([N+](=O)[O-])n1 + water (O) → CN(C)c1c[nH]cn1 + nitric acid (O[N+](=O)[O-])	reverse of the nitration of the aromatic ring with nitric acid	1.206	1.152	-19.5
CN(C)c1nc[nH]c1Cl + hydrogen chloride (Cl) → CN(C)c1c[nH]cn1 + chlorine (ClCl)	reverse of the chlorination of the aromatic ring	1.049	1.033	-17.5
CN(C)c1c[nH]c(Cl)n1 + hydrogen chloride (Cl) → CN(C)c1c[nH]cn1 + chlorine (ClCl)	reverse of the chlorination of the aromatic ring	1.200	1.183	-20.0
CN(C)c1nc[nH]c1[N+](=O)[O-] + water (O) → CN(C)c1c[nH]cn1 + nitric acid (O[N+](=O)[O-])	reverse of the nitration of the aromatic ring with nitric acid	1.262	1.222	-20.7
CC=CC(O)(C#N)CC(=O)OC → CC=CC(=O)CC(=O)OC + hydrogen cyanide (C#N)	reverse of the addition of hydrogen cyanide to the carbonyl group	0.463	-0.039	0.7
CC=CC(CC(=O)OC)=NC + water (O) → CC=CC(=O)CC(=O)OC + methylamine (CN)	reverse of the imine formation with methylamine	0.045	-0.015	0.2
COC(=O)CC(=O)CC(C)Cl → CC=CC(=O)CC(=O)OC + hydrogen chloride (Cl)	reverse of the addition of hydrogen chloride to the C=C bond	0.598	0.124	-2.1
CC=CC(O)(O)CC(=O)OC → CC=CC(=O)CC(=O)OC + water (O)	reverse of the hydration of the carbonyl group	0.203	-0.307	5.2
COC(=O)CC(=O)C(Br)C(C)Br → CC=CC(=O)CC(=O)OC + bromine (BrBr)	reverse of the addition of bromine to the C=C bond	1.088	0.564	-9.5
CC=CC(O)CC(=O)OC → CC=CC(=O)CC(=O)OC + hydrogen ([H][H])	reverse of the hydrogenation of the C=O bond	0.641	0.238	-4.0
CCC(Cl)C(=O)CC(=O)OC → CC=CC(=O)CC(=O)OC + hydrogen chloride (Cl)	reverse of the addition of hydrogen chloride to the C=C bond	0.491	0.021	-0.4
COC(=O)CC(=O)CC(C)Br → CC=CC(=O)CC(=O)OC + hydrogen bromide (Br)	reverse of the addition of hydrogen bromide to the C=C bond	0.676	0.201	-3.4
[N-]=[N+]=NC(Cl)[N+](=O)[O-] + hydrogen chloride (Cl) → [N-]=[N+]=NC[N+](=O)[O-] + chlorine (ClCl)	reverse of the chlorination of a saturated carbon	1.099	1.069	-18.1
O=[N+]([O-])Cn1ccnn1 → [N-]=[N+]=NC[N+](=O)[O-] + acetylene (C#C)	reverse of the addition of acetylene to the azide	2.746	2.208	-37.3
[N-]=[N+]=NCN + 2 water (O) → [N-]=[N+]=NC[N+](=O)[O-] + 3 hydrogen ([H][H])	reverse of the reduction of the nitro group with hydrogen	4.724	4.590	-77.6
NC[N+](=O)[O-] + nitrogen (N#N) → [N-]=[N+]=NC[N+](=O)[O-] + hydrogen ([H][H])	reverse of the reduction of the azide with hydrogen	3.541	3.630	-61.4